## Reaction thermochemistry, computed (gas phase, 298.15 K, ±2 to 5 kJ/mol)

reaction: heat of reaction (kJ/mol)
- CCc1cc(OC(=O)CCl)nc(N)n1 + Cl ⇌ CCc1cc(OC(C)=O)nc(N)n1 + ClCl: 94.6
- N#CCC(O)N=[N+]=[N-] ⇌ N#CC=CN=[N+]=[N-] + O: 45.5
- CC + NNC1CCC(CCN(c2cccnc2)c2cn[nH]n2)C1 ⇌ CC(CN(c1cccnc1)c1cn[nH]n1)C1CCC(NN)C1 + C: -18.1
- CS(=O)CN=C=S + O ⇌ CSCN=C=S + OO: 210.5
- CC(CCl)C(N)(O)CCc1ccccc1 ⇌ C=C(C)C(N)(O)CCc1ccccc1 + Cl: 53.6
- CC(O)[N+](=O)[O-] + N#CCC=O ⇌ N#CCC(=O)C(O)[N+](=O)[O-] + C: -9.8